## Dumbbell cut from calcium oxide, Ca17O17, heated, 1.5 ps at each temperature, computed

| temperature (K) | bonds left from before heating | pieces | outcome |
| --- | --- | --- | --- |
| 300 | 98% | 1 | bends but holds |
| 700 | 93% | 1 | bends but holds |
| 1100 | 90% | 1 | bends but holds |
| 1600 | 83% | 1 | rearranges |
| 2200 | 73% | 1 | rearranges |

## Spider cut from silicon, H46Si49, heated, 1.5 ps at each temperature

| temperature (K) | bonds left from before heating | pieces | outcome |
| --- | --- | --- | --- |
| 300 | 100% | 1 | holds its shape |
| 700 | 100% | 1 | holds its shape |
| 1100 | 100% | 1 | holds its shape |
| 1600 | 100% | 1 | holds its shape |
| 2200 | 100% | 1 | holds its shape |